**Reaction enthalpies from bond strengths, calculated (gas phase, 298.15 K, bond dissociation enthalpies in kJ/mol, ±1.7 kJ/mol)**

NCN=CCCO + F -> OCCC=NF + CN; broken N-C in NCN=CCCO 302.4, F-H in F 570.3; formed N-F in OCCC=NF 282.9, C-H in CN 387.8; ΔH 872.7 - 670.7 = 202.0 kJ/mol

CC + Cl -> CCCl + [H][H]; broken C-H in CC 422.8, Cl-H in Cl 431.1; formed C-Cl in CCCl 354.2, H-H in [H][H] 435.4; ΔH 853.9 - 789.6 = 64.3 kJ/mol